Conformers (calculated, gas phase, atoms numbered as in the SMILES, hydrogens last, machine-learned potential, ±0.1 kcal/mol)

C=Cc1cnc(Cc2ccccc2)cn1:

| conformer | shape | ΔE (kcal/mol) |
| --- | --- | --- |
| 1 | C1-C2-C3-C4 179°; N5-C6-C7-C8 96°; C6-C7-C8-C9 128° | 0.00 |
| 2 | C1-C2-C3-C4 180°; N5-C6-C7-C8 -116°; C6-C7-C8-C9 -114° | 0.08 |
| 3 | C1-C2-C3-C4 -2°; N5-C6-C7-C8 86°; C6-C7-C8-C9 -68° | 0.77 |
| 4 | C1-C2-C3-C4 3°; N5-C6-C7-C8 -75°; C6-C7-C8-C9 -96° | 0.85 |
| 5 | C1-C2-C3-C4 -12°; N5-C6-C7-C8 -116°; C6-C7-C8-C9 -113° | 1.07 |

C=Cc1cnc(Cl)cn1:

| conformer | shape | ΔE (kcal/mol) |
| --- | --- | --- |
| 1 | C1-C2-C3-C4 180° | 0.00 |
| 2 | C1-C2-C3-C4 10° | 0.98 |

14
C=Cc1cnc(Cl)cn1 conformer 1, 0.00 kcal/mol
C 2.008 1.489 0.981
C 1.690 0.611 0.027
C 0.357 0.023 -0.128
C 0.100 -0.888 -1.151
N -1.097 -1.453 -1.333
C -2.031 -1.094 -0.479
Cl -3.601 -1.786 -0.656
C -1.803 -0.183 0.557
N -0.616 0.373 0.731
H 1.269 1.813 1.699
H 3.007 1.892 1.050
H 2.434 0.291 -0.691
H 0.880 -1.173 -1.844
H -2.598 0.085 1.239

14
C=Cc1cnc(Cl)cn1 conformer 2, 0.98 kcal/mol
C -0.781 2.244 1.297
C 0.205 1.673 0.600
C 0.185 0.319 0.040
C -0.961 -0.479 -0.014
N -0.955 -1.711 -0.519
C 0.205 -2.141 -0.977
Cl 0.269 -3.731 -1.643
C 1.361 -1.365 -0.951
N 1.349 -0.139 -0.446
H -1.707 1.732 1.520
H -0.676 3.250 1.673
H 1.127 2.210 0.419
H -1.913 -0.117 0.347
H 2.293 -1.745 -1.346

C=Cc1cnc(F)cn1:

| conformer | shape | ΔE (kcal/mol) |
| --- | --- | --- |
| 1 | C1-C2-C3-C4 -179° | 0.00 |
| 2 | C1-C2-C3-C4 -12° | 1.01 |

14
C=Cc1cnc(F)cn1 conformer 1, 0.00 kcal/mol
C -2.649 0.034 -0.224
C -1.616 -0.676 0.233
C -0.217 -0.254 0.117
C 0.807 -1.061 0.603
N 2.098 -0.718 0.522
C 2.331 0.430 -0.047
F 3.601 0.813 -0.149
C 1.337 1.272 -0.549
N 0.065 0.927 -0.464
H -3.660 -0.327 -0.110
H -2.492 0.982 -0.716
H -1.782 -1.627 0.724
H 0.586 -2.011 1.072
H 1.591 2.216 -1.010

14
C=Cc1cnc(F)cn1 conformer 2, 1.01 kcal/mol
C 1.253 1.689 -1.658
C 0.074 1.161 -1.321
C -0.152 0.182 -0.252
C 0.876 -0.506 0.394
N 0.647 -1.385 1.371
C -0.610 -1.567 1.679
F -0.874 -2.437 2.650
C -1.668 -0.918 1.052
N -1.434 -0.044 0.083
H 1.324 2.404 -2.464
H 2.171 1.436 -1.145
H -0.826 1.461 -1.841
H 1.910 -0.359 0.115
H -2.691 -1.116 1.337

C=Cc1cnc(OC(C)=O)cn1:

| conformer | shape | ΔE (kcal/mol) |
| --- | --- | --- |
| 1 | C1-C2-C3-C4 -179°; N5-C6-O7-C8 124°; C6-O7-C8-C9 -179° | 0.00 |
| 2 | C1-C2-C3-C4 -12°; N5-C6-O7-C8 -124°; C6-O7-C8-C9 179° | 1.03 |
| 3 | C1-C2-C3-C4 -179°; N5-C6-O7-C8 -43°; C6-O7-C8-C9 -23° | 3.09 |
| 4 | C1-C2-C3-C4 16°; N5-C6-O7-C8 -44°; C6-O7-C8-C9 -23° | 4.11 |